**Calculated geometry and vibrations (isolated molecules, Å, at the energy minimum)**

CC(=O)CCO/C=C\C#N, C7H9NO2:

Harmonic vibrations (cm^-1): 23, 40, 73, 92, 116, 131, 218, 308, 320, 354, 424, 457, 480, 575, 605, 719, 726, 767, 843, 912, 945, 962, 983, 1037, 1072, 1113, 1174, 1205, 1241, 1270, 1342, 1391, 1405, 1416, 1437, 1448, 1473, 1486, 1508, 1690, 1775, 2274, 3038, 3045, 3069, 3094, 3115, 3130, 3168, 3195, 3240
Zero-point energy: 394.3 kJ/mol
Entropy at 298.15 K (vibrations below 60 cm^-1 counted as 60): 437.8 J/(mol K)
Rotational constants (GHz): 2.332, 0.668, 0.642

19
C7H9NO2
H -1.885 -0.089 1.843
H -3.119 -1.660 0.026
O 1.223 0.367 0.707
H -2.940 -1.083 -1.656
H -0.267 1.753 1.099
H 0.915 1.910 -0.635
C 2.630 0.767 -1.118
H -1.734 -2.165 -0.926
C -2.416 -1.334 -0.740
C -1.618 -0.156 -0.257
C 0.041 0.755 1.409
N 4.150 -1.251 -0.583
H 2.868 1.368 -1.979
H -0.689 -1.262 1.332
C 3.465 -0.345 -0.814
H 0.303 0.772 2.464
C 1.558 1.079 -0.376
C -1.056 -0.251 1.148
O -1.431 0.826 -0.942

CC(=O)CCO/C=C\C(=O)O, C7H10O4:

Harmonic vibrations (cm^-1): 22, 35, 52, 83, 94, 131, 134, 224, 314, 358, 360, 385, 456, 476, 577, 600, 607, 750, 754, 768, 812, 836, 891, 962, 968, 976, 1036, 1065, 1112, 1154, 1173, 1205, 1244, 1278, 1330, 1354, 1390, 1408, 1418, 1447, 1472, 1474, 1486, 1512, 1697, 1775, 1794, 3036, 3044, 3065, 3094, 3114, 3125, 3166, 3172, 3237, 3783
Zero-point energy: 438.3 kJ/mol
Entropy at 298.15 K (vibrations below 60 cm^-1 counted as 60): 460.6 J/(mol K)
Rotational constants (GHz): 2.010, 0.522, 0.500

21
C7H10O4
H 3.068 -1.122 0.838
H -2.902 0.704 0.632
C 3.071 0.682 -0.388
H 0.865 -0.917 1.738
C -0.886 0.801 1.371
H -1.729 1.266 -0.544
C -2.446 -1.103 -1.618
O 0.426 0.866 0.815
H -3.435 -0.648 -1.658
H -1.071 1.764 1.842
C 2.480 -0.266 0.552
H -1.838 -0.623 -2.386
O 2.558 1.667 -0.860
O -1.259 -1.747 0.344
C -1.883 0.549 0.264
H -0.939 0.015 2.124
H -2.509 -2.168 -1.818
H 4.649 0.984 -1.332
O 4.340 0.316 -0.708
C 1.248 -0.154 1.071
C -1.806 -0.864 -0.280